Calculated geometry (isolated molecules, Å, at the energy minimum)

C[Si](C)(C)[C@H]1CCO[C@H]1[C@@H](O)NO, C8H19NO3Si:

32
C[Si](C)(C)[C@H]1CCO[C@H]1[C@@H](O)NO C8H19NO3Si
C 1.706 -2.628 0.620
Si 0.299 -1.401 0.795
C -1.184 -2.095 -0.102
C -0.041 -1.173 2.616
C 0.976 0.187 0.015
C 1.388 0.037 -1.458
C 1.716 1.472 -1.827
O 0.788 2.275 -1.095
C 0.214 1.513 -0.021
C -1.286 1.382 -0.282
O -1.939 0.841 0.844
N -1.814 2.696 -0.566
O -3.031 2.543 -1.309
H 2.620 -2.256 1.086
H 1.450 -3.572 1.104
H 1.927 -2.845 -0.426
H -0.990 -2.208 -1.170
H -2.067 -1.474 0.031
H -1.406 -3.090 0.292
H -0.925 -0.561 2.779
H 0.805 -0.698 3.116
H -0.203 -2.141 3.092
H 1.898 0.379 0.581
H 2.235 -0.632 -1.594
H 0.558 -0.331 -2.063
H 2.735 1.727 -1.523
H 1.595 1.699 -2.884
H 0.344 2.079 0.906
H -1.480 0.691 -1.107
H -2.013 1.564 1.476
H -1.179 3.143 -1.219
H -3.697 2.879 -0.707

Rotational constants (GHz): 0.946, 0.515, 0.399

C[Si](C)(C)[C@H]1CCO[C@@H]1[C@H](O)NO, C8H19NO3Si:

32
C[Si](C)(C)[C@H]1CCO[C@@H]1[C@H](O)NO C8H19NO3Si
C 0.041 -3.143 -0.597
Si 0.712 -1.578 0.170
C 2.314 -1.093 -0.658
C 1.011 -1.846 1.997
C -0.572 -0.224 -0.077
C -1.909 -0.461 0.639
C -2.521 0.928 0.622
O -1.423 1.825 0.806
C -0.195 1.164 0.438
C 0.526 2.069 -0.546
O 0.750 3.343 0.046
N -0.221 2.167 -1.776
O 0.442 3.089 -2.634
H 0.758 -3.961 -0.507
H -0.171 -3.001 -1.657
H -0.883 -3.457 -0.109
H 3.018 -1.927 -0.648
H 2.792 -0.257 -0.144
H 2.155 -0.801 -1.697
H 1.761 -2.625 2.144
H 1.378 -0.942 2.484
H 0.104 -2.162 2.514
H -0.767 -0.138 -1.150
H -2.532 -1.199 0.138
H -1.753 -0.783 1.671
H -3.006 1.126 -0.339
H -3.235 1.109 1.423
H 0.420 1.113 1.342
H 1.512 1.677 -0.791
H -0.061 3.569 0.515
H -1.124 2.584 -1.560
H 0.681 3.831 -2.059

Rotational constants (GHz): 0.941, 0.471, 0.397

C[Si](C)(C)[C@H]1CCOC[C@H](/N=C/[C@@H]2CCCCO2)C1, C15H29NO2Si:

48
C[Si](C)(C)[C@H]1CCOC[C@H](/N=C/[C@@H]2CCCCO2)C1 C15H29NO2Si
C 2.963 -2.672 0.550
Si 1.681 -2.737 -0.810
C 2.035 -4.210 -1.909
C -0.020 -2.925 -0.050
C 1.778 -1.142 -1.813
C 0.990 -1.251 -3.125
C 1.111 -0.032 -4.030
O 0.946 1.201 -3.355
C -0.206 1.265 -2.547
C -0.076 0.519 -1.195
N -0.477 1.438 -0.138
C -1.494 1.118 0.547
C -2.024 1.993 1.644
C -1.005 2.962 2.215
C -1.628 3.740 3.370
C -2.231 2.773 4.383
C -3.174 1.812 3.683
O -2.521 1.109 2.638
C 1.362 0.076 -0.947
H 3.969 -2.610 0.132
H 2.820 -1.811 1.203
H 2.915 -3.569 1.170
H 1.254 -4.356 -2.656
H 2.984 -4.089 -2.435
H 2.100 -5.124 -1.317
H -0.255 -2.097 0.621
H -0.800 -2.974 -0.811
H -0.073 -3.846 0.534
H 2.836 -1.019 -2.074
H 1.338 -2.113 -3.700
H -0.066 -1.443 -2.915
H 2.110 0.016 -4.462
H 0.386 -0.107 -4.849
H -1.081 0.900 -3.098
H -0.353 2.321 -2.330
H -0.735 -0.359 -1.189
H -2.056 0.192 0.377
H -2.874 2.567 1.237
H -0.653 3.623 1.425
H -0.146 2.386 2.564
H -2.416 4.393 2.982
H -0.886 4.383 3.842
H -1.437 2.198 4.865
H -2.773 3.310 5.164
H -4.027 2.365 3.265
H -3.556 1.054 4.362
H 2.014 0.927 -1.135
H 1.452 -0.157 0.118

Rotational constants (GHz): 0.522, 0.159, 0.135

C[Si](C)(C)[C@H]1CCOC[C@H](/N=C\[C@@H]2CCCCO2)C1, C15H29NO2Si:

48
C[Si](C)(C)[C@H]1CCOC[C@H](/N=C\[C@@H]2CCCCO2)C1 C15H29NO2Si
C 2.688 -1.491 2.314
Si 2.722 -1.185 0.466
C 4.174 -2.092 -0.286
C 2.897 0.648 0.139
C 1.117 -1.795 -0.300
C 1.048 -3.326 -0.357
C -0.350 -3.870 -0.636
O -1.042 -3.133 -1.627
C -1.931 -2.176 -1.098
C -1.287 -0.907 -0.546
N -0.828 -0.085 -1.664
C -0.887 1.180 -1.571
C -1.418 2.024 -0.441
C -2.892 2.365 -0.644
C -3.357 3.341 0.431
C -2.423 4.546 0.476
C -0.985 4.079 0.613
O -0.622 3.199 -0.438
C -0.103 -1.165 0.395
H 2.572 -2.552 2.542
H 1.863 -0.956 2.790
H 3.614 -1.153 2.782
H 4.128 -3.162 -0.078
H 4.198 -1.963 -1.369
H 5.116 -1.717 0.116
H 2.936 0.847 -0.933
H 2.063 1.222 0.546
H 3.814 1.037 0.585
H 1.117 -1.430 -1.332
H 1.385 -3.773 0.586
H 1.732 -3.679 -1.130
H -0.943 -3.883 0.285
H -0.283 -4.899 -0.994
H -2.530 -2.636 -0.301
H -2.599 -1.898 -1.913
H -2.077 -0.404 0.027
H -0.522 1.765 -2.414
H -1.295 1.514 0.524
H -3.484 1.448 -0.627
H -3.006 2.813 -1.634
H -3.342 2.838 1.403
H -4.385 3.652 0.247
H -2.674 5.204 1.309
H -2.519 5.124 -0.445
H -0.848 3.571 1.577
H -0.286 4.910 0.562
H 0.165 -0.200 0.834
H -0.432 -1.793 1.230

Rotational constants (GHz): 0.481, 0.201, 0.157

C[Si](C)(C)[C@H]1CCOC[C@@H](/N=C/[C@H]2CCCCO2)C1, C15H29NO2Si:

48
C[Si](C)(C)[C@H]1CCOC[C@@H](/N=C/[C@H]2CCCCO2)C1 C15H29NO2Si
C 1.087 -1.654 -3.240
Si 0.485 0.117 -3.215
C -0.123 0.602 -4.916
C 1.895 1.249 -2.735
C -0.930 0.283 -1.979
C -2.074 -0.684 -2.323
C -3.456 -0.198 -1.893
O -3.484 0.489 -0.657
C -2.806 -0.154 0.401
C -1.407 0.431 0.571
N -0.864 -0.068 1.825
C -0.490 0.789 2.679
C 0.061 0.413 4.034
C 0.572 -1.018 4.120
C 1.880 -1.183 3.352
C 2.874 -0.113 3.789
C 2.238 1.257 3.652
O 1.048 1.361 4.423
C -0.432 0.056 -0.544
H 0.294 -2.341 -3.539
H 1.443 -1.964 -2.256
H 1.913 -1.774 -3.942
H -0.936 -0.037 -5.262
H -0.482 1.632 -4.924
H 0.685 0.528 -5.647
H 2.364 0.941 -1.800
H 2.666 1.247 -3.507
H 1.551 2.278 -2.614
H -1.301 1.312 -2.066
H -1.855 -1.653 -1.868
H -2.136 -0.870 -3.400
H -3.834 0.524 -2.616
H -4.152 -1.045 -1.865
H -2.759 -1.238 0.257
H -3.375 0.036 1.311
H -1.524 1.524 0.591
H -0.564 1.869 2.497
H -0.748 0.556 4.755
H -0.193 -1.690 3.733
H 0.734 -1.250 5.174
H 1.684 -1.085 2.282
H 2.287 -2.181 3.515
H 3.156 -0.266 4.833
H 3.784 -0.153 3.189
H 2.892 2.046 4.017
H 2.018 1.458 2.595
H 0.487 0.623 -0.366
H -0.173 -1.000 -0.418

Rotational constants (GHz): 0.491, 0.173, 0.143